One bond to hydrogen stretched or pressed: calculated positions (Å) and forces (eV/Å, ±0.009); atoms in the order of the SMILES, hydrogens last

molecule,bond,relaxed length (Å),length (Å),"force on H, away from its neighbour (eV/Å)",energy above the relaxed shape (eV)
O=C(CC(=O)C1CCC1)B(O)O,C3–H14,1.08,1.30,-4.00,0.53
C=C(C#CC)/C=C/S(C)(=O)=O,C5–H16,1.09,1.20,-2.65,0.16

O=C(CC(=O)C1CCC1)B(O)O

O1: at (-1.21, 1.97, -1.63); force (0.11, 0.05, 0.00)
C2: at (-0.12, 1.41, -1.66); force (-0.35, -0.09, -0.01)
C3: at (-0.07, -0.11, -1.71); force (-3.21, -1.19, -0.38)
C4: at (0.60, -0.69, -0.47); force (-0.19, -0.11, 0.08)
O5: at (1.79, -0.52, -0.26); force (-0.01, 0.03, -0.07)
C6: at (-0.29, -1.38, 0.51); force (0.01, 0.00, -0.01)
C7: at (0.26, -1.78, 1.88); force (0.00, 0.01, 0.01)
C8: at (-1.07, -1.28, 2.51); force (0.00, 0.00, -0.02)
C9: at (-1.33, -0.46, 1.22); force (0.01, 0.02, 0.02)
B10: at (1.22, 2.33, -1.70); force (0.03, 0.00, -0.01)
O11: at (2.46, 1.85, -1.52); force (0.01, -0.01, 0.01)
O12: at (1.02, 3.64, -1.95); force (0.02, -0.02, 0.01)
H13: at (0.54, -0.40, -2.56); force (-0.14, -0.07, -0.04)
H14: at (-1.28, -0.57, -1.85); force (3.73, 1.39, 0.42)
H15: at (-0.81, -2.20, 0.00); force (0.00, 0.00, 0.00)
H16: at (1.10, -1.14, 2.15); force (0.00, 0.00, 0.00)
H17: at (0.53, -2.82, 2.03); force (0.01, -0.01, 0.00)
H18: at (-1.79, -2.08, 2.62); force (0.00, 0.00, 0.00)
H19: at (-1.00, -0.72, 3.44); force (0.00, 0.00, 0.01)
H20: at (-2.34, -0.43, 0.82); force (0.00, 0.00, -0.01)
H21: at (-0.95, 0.56, 1.31); force (0.00, -0.02, 0.00)
H22: at (2.46, 0.93, -1.20); force (0.01, 0.00, 0.00)
H23: at (0.08, 3.82, -2.02); force (-0.03, 0.01, 0.00)

C=C(C#CC)/C=C/S(C)(=O)=O

C1: at (-0.75, -2.76, 1.15); force (-0.04, -0.01, 0.00)
C2: at (-0.62, -1.48, 0.74); force (-0.01, -0.02, 0.00)
C3: at (-1.75, -0.67, 0.44); force (0.04, -0.04, 0.02)
C4: at (-2.68, 0.06, 0.18); force (-0.07, 0.15, -0.04)
C5: at (-3.83, 0.91, -0.12); force (0.75, 2.20, -0.29)
C6: at (0.72, -0.90, 0.59); force (0.02, 0.03, 0.00)
C7: at (0.94, 0.35, 0.20); force (0.00, -0.02, 0.00)
S8: at (2.58, 0.97, 0.12); force (-0.01, 0.00, 0.01)
C9: at (2.84, 1.20, -1.61); force (0.04, 0.01, 0.00)
O10: at (2.60, 2.26, 0.74); force (0.00, 0.01, 0.00)
O11: at (3.48, -0.06, 0.56); force (0.00, 0.00, 0.00)
H12: at (-1.72, -3.21, 1.26); force (0.02, 0.01, 0.00)
H13: at (0.13, -3.36, 1.37); force (0.01, 0.00, 0.00)
H14: at (-4.55, 0.88, 0.69); force (0.03, 0.10, -0.01)
H15: at (-4.32, 0.58, -1.03); force (0.04, 0.10, -0.01)
H16: at (-3.48, 2.05, -0.27); force (-0.79, -2.51, 0.33)
H17: at (1.56, -1.53, 0.83); force (-0.01, 0.00, 0.00)
H18: at (0.16, 1.06, -0.04); force (0.00, 0.00, 0.00)
H19: at (2.09, 1.89, -1.99); force (-0.01, 0.01, 0.00)
H20: at (3.83, 1.64, -1.71); force (-0.02, -0.01, 0.00)
H21: at (2.80, 0.24, -2.11); force (-0.01, -0.01, 0.00)